Reaction thermochemistry, computed (isolated molecules, 298.15 K, machine-learned potential, ±0.03 eV):

reaction	type	ΔH (eV)	Gibbs energy of reaction (eV)
NCC1COC(=O)C1N + ClCl (chlorine) → NCC1(Cl)COC(=O)C1N + Cl (hydrogen chloride)	chlorination of a saturated carbon	-1.361	-1.352
NCC1COC(=O)C1N + ClCl (chlorine) → NCC1COC(=O)C1(N)Cl + Cl (hydrogen chloride)	chlorination of a saturated carbon	-1.472	-1.451
Nc1ccc(C2CCOC2=O)cc1 + O[N+](=O)[O-] (nitric acid) → Nc1ccc(C2CCOC2=O)cc1[N+](=O)[O-] + O (water)	nitration of the aromatic ring with nitric acid	-1.411	-1.332
Nc1ccc(C2CCOC2=O)cc1 + O[N+](=O)[O-] (nitric acid) → Nc1ccc(C2CCOC2=O)c([N+](=O)[O-])c1 + O (water)	nitration of the aromatic ring with nitric acid	-1.265	-1.186